Conformers (calculated, gas phase, atoms numbered as in the SMILES, hydrogens last, ±0.4 kJ/mol)

O=C(OCC(F)(F)F)[C@@H]1CCC[C@@H]2CCC[C@H]21

conformer: shape | ΔE (kJ/mol)
1: O1-C2-O3-C4 2°; C2-O3-C4-C5 175°; O3-C4-C5-F6 179°; O1-C2-C9-C10 36°; C2 on C9 equatorial; C14 on C13 equatorial; C16 on C17 equatorial | 0.0
2: O1-C2-O3-C4 -1°; C2-O3-C4-C5 -179°; O3-C4-C5-F6 61°; O1-C2-C9-C10 96°; C2 on C9 equatorial; C14 on C13 equatorial; C16 on C17 equatorial | 0.1
3: O1-C2-O3-C4 1°; C2-O3-C4-C5 107°; O3-C4-C5-F6 -60°; O1-C2-C9-C10 95°; C2 on C9 equatorial; C14 on C13 equatorial; C16 on C17 equatorial | 0.9
4: O1-C2-O3-C4 0°; C2-O3-C4-C5 180°; O3-C4-C5-F6 -61°; O1-C2-C9-C10 -111°; C2 on C9 equatorial; C14 on C13 equatorial; C16 on C17 equatorial | 1.3
5: O1-C2-O3-C4 -1°; C2-O3-C4-C5 174°; O3-C4-C5-F6 179°; O1-C2-C9-C10 -123°; C2 on C9 equatorial; C14 on C13 equatorial; C16 on C17 equatorial | 1.7

O=C(OCC(F)(F)F)[C@@H]1CCC[C@H]2CCC[C@@H]21

1: O1-C2-O3-C4 0°; C2-O3-C4-C5 103°; O3-C4-C5-F6 60°; O1-C2-C9-C10 46°; C2 on C9 axial; C14 on C13 equatorial; C16 on C17 equatorial | 0.0
2: O1-C2-O3-C4 2°; C2-O3-C4-C5 169°; O3-C4-C5-F6 -62°; O1-C2-C9-C10 37°; C2 on C9 axial; C14 on C13 equatorial; C16 on C17 equatorial | 0.1
3: O1-C2-O3-C4 1°; C2-O3-C4-C5 101°; O3-C4-C5-F6 59°; O1-C2-C9-C10 36°; C2 on C9 axial; C14 on C13 equatorial; C16 on C17 equatorial | 0.2
4: O1-C2-O3-C4 0°; C2-O3-C4-C5 -180°; O3-C4-C5-F6 62°; O1-C2-C9-C10 94°; C2 on C9 axial; C14 on C13 equatorial; C16 on C17 equatorial | 0.7
5: O1-C2-O3-C4 -3°; C2-O3-C4-C5 -105°; O3-C4-C5-F6 61°; O1-C2-C9-C10 -133°; C2 on C9 axial; C14 on C13 equatorial; C16 on C17 equatorial | 4.2